## Calculated electron affinities of radicals (gas phase, 298.15 K, ±0.5 kcal/mol)

| radical | anion | electron affinity (kcal/mol) |
| --- | --- | --- |
| CS[C](O)C(=O)OCOC(C)=O | CS[C-](O)C(=O)OCOC(C)=O | 43.8 |
| [CH2]C(=O)OCOC(=O)C(O)SC | [CH2-]C(=O)OCOC(=O)C(O)SC | 56.1 |